Computed heats of reaction (gas phase, 298.15 K, machine-learned potential, ±3 kJ/mol)

reaction,type,heat of reaction (kJ/mol)
C=Cc1cccnc1OC + O -> COc1ncccc1C(C)O,addition of water to the C=C bond,-44.4
C=Cc1cccnc1OC + O[N+](=O)[O-] -> C=Cc1cc([N+](=O)[O-])cnc1OC + O,nitration of the aromatic ring with nitric acid,-124.0
NCOC(=O)OCOc1ccccc1 + O[N+](=O)[O-] -> NCOC(=O)OCOc1ccc([N+](=O)[O-])cc1 + O,nitration of the aromatic ring with nitric acid,-121.2
NCOC(=O)OCOc1ccccc1 + ClCl -> NCOC(=O)OC(Cl)Oc1ccccc1 + Cl,chlorination of a saturated carbon,-116.9